**Calculated geometry and vibrations (isolated molecules, Å, at the energy minimum)**

**COC(=O)c1nc([C@@H](O)c2ccccc2)c[nH]1, C12H12N2O3**

Vibrational wavenumbers, cm⁻¹: 18, 31, 52, 72, 100, 106, 147, 168, 214, 218, 247, 284, 329, 360, 400, 410, 441, 477, 506, 560, 615, 626, 640, 668, 674, 712, 751, 791, 801, 821, 848, 853, 864, 939, 980, 992, 1008, 1012, 1018, 1037, 1048, 1082, 1109, 1117, 1172, 1185, 1194, 1197, 1229, 1234, 1252, 1276, 1314, 1331, 1346, 1363, 1411, 1446, 1479, 1486, 1492, 1498, 1507, 1534, 1548, 1595, 1635, 1656, 1765, 2991, 3069, 3153, 3165, 3182, 3188, 3192, 3205, 3216, 3283, 3650, 3777
Zero-point energy: 600.3 kJ/mol
Entropy at 298.15 K (vibrations below 60 cm^-1 counted as 60): 518.8 J/(mol K)
Rotational constants (GHz): 1.408, 0.204, 0.191

29
COC(=O)c1nc([C@@H](O)c2ccccc2)c[nH]1 C12H12N2O3
C 0.8304 -1.5320 -1.4204
H 0.5861 1.6428 -0.9461
H 0.4111 3.3051 3.7533
H 1.1770 -5.8263 -2.0036
H 1.9087 -0.0292 -2.3968
C 0.4756 0.5744 -0.9244
C -1.7705 2.5479 0.6670
H 0.0464 0.9600 3.0330
C 1.4749 -2.6481 -2.1284
C -0.1953 3.0954 2.8833
C 1.6438 -4.9415 -2.4183
N -0.1016 -1.5590 -0.4907
H 1.4652 -4.8742 -3.4878
H 2.7142 -4.9453 -2.2326
O -1.2350 -0.8225 1.9538
C -0.3317 -0.2469 -0.1744
N 1.2049 -0.2635 -1.7177
C -0.3932 1.7785 2.4826
O 1.0284 -3.8363 -1.7433
H -0.9970 -1.6713 1.5645
H -0.6186 5.1636 2.4863
C -1.5652 3.8652 1.0620
H -2.0292 4.6719 0.5120
O 2.3237 -2.4629 -2.9715
C -1.3518 0.0866 0.8763
C -1.1803 1.4993 1.3691
H -2.3492 -0.0037 0.4298
C -0.7749 4.1412 2.1725
H -2.3971 2.3309 -0.1895

**COC(=O)c1nc(C)[nH]c1C(=O)OC, C8H10N2O4**

Vibrational wavenumbers, cm⁻¹: 33, 46, 49, 91, 103, 127, 132, 155, 162, 192, 215, 265, 286, 334, 351, 373, 399, 451, 596, 627, 660, 700, 720, 785, 807, 815, 846, 987, 1001, 1022, 1046, 1070, 1126, 1185, 1185, 1187, 1218, 1226, 1256, 1324, 1348, 1409, 1436, 1448, 1476, 1488, 1495, 1496, 1498, 1506, 1507, 1514, 1577, 1618, 1752, 1787, 3051, 3063, 3068, 3117, 3143, 3150, 3166, 3180, 3188, 3636
Zero-point energy: 486.1 kJ/mol
Entropy at 298.15 K (vibrations below 60 cm^-1 counted as 60): 507.4 J/(mol K)
Rotational constants (GHz): 0.718, 0.654, 0.351

24
COC(=O)c1nc(C)[nH]c1C(=O)OC C8H10N2O4
H -2.9773 -3.1573 0.0469
O -2.2083 0.7228 0.2341
H 4.3355 0.6128 -0.3877
H 2.2781 -1.1850 -1.4019
C -2.0291 -3.2279 -0.4718
H 3.7890 1.3229 -1.9085
C 3.5920 1.2689 -0.8386
C 0.4674 -0.5688 -0.5443
C 2.2148 0.7799 -0.5715
C -1.1260 1.0937 0.6128
N 1.7759 -0.4489 -0.9336
O 0.3581 -2.7222 -1.4551
H 3.6939 2.2614 -0.4124
O -1.3692 -1.9817 -0.2198
O -0.9405 1.9894 1.5887
C -0.1831 -1.8595 -0.7965
H -1.4360 -4.0535 -0.0877
C 0.1675 0.6376 0.0548
H -2.7372 1.7028 2.5881
H -1.8464 3.2209 2.8957
H -2.1817 -3.3617 -1.5392
N 1.2641 1.4614 0.0344
C -2.1540 2.5048 2.1428
H -2.7473 2.9874 1.3705

**COC(=O)c1nc(Cl)ccc1Nc1cnnc(NO)n1, C10H9ClN6O3**

Vibrational wavenumbers, cm⁻¹: 16, 38, 57, 72, 97, 114, 130, 139, 169, 182, 195, 204, 233, 254, 284, 310, 350, 370, 403, 411, 433, 458, 471, 497, 550, 553, 569, 645, 683, 696, 725, 736, 752, 787, 797, 825, 842, 853, 862, 885, 902, 1005, 1008, 1014, 1025, 1108, 1133, 1149, 1171, 1178, 1185, 1224, 1250, 1265, 1294, 1342, 1368, 1395, 1426, 1435, 1464, 1487, 1498, 1499, 1505, 1560, 1580, 1599, 1609, 1626, 1661, 1737, 3069, 3154, 3188, 3190, 3222, 3260, 3425, 3576, 3593
Zero-point energy: 538.5 kJ/mol
Entropy at 298.15 K (vibrations below 60 cm^-1 counted as 60): 569.4 J/(mol K)
Rotational constants (GHz): 0.481, 0.162, 0.121

29
COC(=O)c1nc(Cl)ccc1Nc1cnnc(NO)n1 C10H9ClN6O3
H 2.2771 0.1384 -0.0739
N 2.7198 2.1590 -3.1628
O -2.5525 -0.8308 0.8141
H -2.0743 0.9421 -2.2492
C 2.3820 -0.9237 1.7834
C 1.4165 1.8621 -2.8545
Cl 2.4146 -2.2699 4.1218
O -2.2723 -1.8561 2.7772
C -0.0180 0.8173 -1.4994
C 1.6162 -1.5547 2.7639
N -0.4109 0.1022 -0.4106
C -1.0399 1.2107 -2.4160
C -3.6979 -2.0156 2.8218
H -3.8968 -2.5163 3.7613
H 3.2781 2.4125 -2.3614
C -0.3350 -1.0970 1.6835
N 1.2338 1.1543 -1.7205
C 0.3302 -0.4316 0.6339
N 0.3116 -1.6422 2.7216
H 1.9704 3.2375 -4.5033
C -1.8216 -1.2398 1.7010
N 0.5039 2.2653 -3.7225
N -0.7741 1.9164 -3.4810
H -4.0329 -2.6184 1.9823
C 1.7311 -0.3578 0.7090
H 3.4568 -0.8848 1.8694
O 2.8773 3.1400 -4.1597
H -1.4076 -0.0733 -0.3163
H -4.1858 -1.0456 2.7869

**COC(=O)c1nc(Cl)n(C(=O)OC=O)n1, C6H4ClN3O5**

Vibrational wavenumbers, cm⁻¹: 23, 29, 56, 74, 81, 109, 144, 151, 162, 190, 215, 286, 315, 336, 344, 405, 459, 563, 579, 657, 673, 692, 772, 814, 830, 874, 984, 1025, 1030, 1035, 1087, 1186, 1208, 1215, 1247, 1286, 1374, 1390, 1416, 1475, 1498, 1506, 1516, 1548, 1810, 1833, 1864, 3070, 3128, 3153, 3190
Zero-point energy: 304.5 kJ/mol
Entropy at 298.15 K (vibrations below 60 cm^-1 counted as 60): 512.5 J/(mol K)
Rotational constants (GHz): 0.666, 0.358, 0.233

19
COC(=O)c1nc(Cl)n(C(=O)OC=O)n1 C6H4ClN3O5
H 2.3999 -3.7444 0.1096
O -0.5728 2.3099 1.3342
H 0.7718 -4.3448 0.4701
C -0.8227 3.4199 2.1458
H 1.7497 -3.6016 1.7685
C 0.6073 -2.0756 -0.7985
O 0.7001 -2.8733 -1.6907
C 0.0509 -0.7065 -0.9888
N -0.0530 0.1645 -0.0125
O 0.9725 -2.2788 0.4649
H -1.2632 4.2541 1.6006
O -0.5526 3.3692 3.2955
O -1.3689 3.3950 -0.5002
C -0.7901 0.9277 -1.9719
Cl -1.4459 1.9744 -3.1163
N -0.6032 1.2407 -0.6426
N -0.3899 -0.2828 -2.2151
C -0.8998 2.4381 0.0347
C 1.5101 -3.5856 0.7126